Computed conformers of CS[C@@]12CS[C@@H](P(C)C)S[C@@H]1[C@H](C(C)(C)CC=O)[C@@H]2CN (isolated molecules, atoms numbered as in the SMILES, hydrogens last, ±0.1 kcal/mol):

conformer: shape, energy above the lowest (kcal/mol)
- 1: C1-S2-C3-C4 -70°; S5-C6-P7-C8 -166°; C11-C12-C13-C14 -60°; C12-C13-C16-C17 -67°; C13-C16-C17-O18 117°, 0.00
- 2: C1-S2-C3-C4 67°; S5-C6-P7-C8 -159°; C11-C12-C13-C14 57°; C12-C13-C16-C17 178°; C13-C16-C17-O18 -117°, 0.00
- 3: C1-S2-C3-C4 69°; S5-C6-P7-C8 -58°; C11-C12-C13-C14 -66°; C12-C13-C16-C17 -59°; C13-C16-C17-O18 3°, 0.49
- 4: C1-S2-C3-C4 68°; S5-C6-P7-C8 -159°; C11-C12-C13-C14 55°; C12-C13-C16-C17 -54°; C13-C16-C17-O18 -105°, 0.77
- 5: C1-S2-C3-C4 70°; S5-C6-P7-C8 59°; C11-C12-C13-C14 173°; C12-C13-C16-C17 54°; C13-C16-C17-O18 97°, 0.90